Electron affinities of radicals, computed (isolated molecules, 298.15 K, machine-learned potential, ±0.02 eV)

radical	anion	electron affinity (eV)
[CH2]S(=O)(=O)c1cc(C#N)no1	[CH2-]S(=O)(=O)c1cc(C#N)no1	3.302
Cc1ccc([C](C#N)CCF)cc1	Cc1ccc([C-](C#N)CCF)cc1	1.915
CCC=NC[S]	CCC=NC[S-]	2.138
[NH]C1=CCCC1c1ccc(C(F)(F)F)cc1	[NH-]C1=CCCC1c1ccc(C(F)(F)F)cc1	1.569
[CH2]S(=O)(=O)CCC(Cl)c1ccc(F)cc1	[CH2-]S(=O)(=O)CCC(Cl)c1ccc(F)cc1	2.648
CS(=O)(=O)[CH]CC(Cl)c1ccc(F)cc1	CS(=O)(=O)[CH-]CC(Cl)c1ccc(F)cc1	2.506
C1CCCC2CC[N]CCCC2CC1	C1CCCC2CC[N-]CCCC2CC1	0.801
[C]#Cc1cocc1S(C)(=O)=O	[C-]#Cc1cocc1S(C)(=O)=O	3.685
C#Cc1cocc1S([CH2])(=O)=O	C#Cc1cocc1S([CH2-])(=O)=O	2.471